**Calculated proton affinities (isolated molecules, 298.15 K, ±2 kJ/mol)**

CCc1ccc(CN)s1:

ion formed: atom; proton affinity (kJ/mol)
CCc1ccc(C[NH3+])s1: N; 925.0

CCc1ccc(N(C)C)s1:

CCc1ccc([NH+](C)C)s1: N; 931.0

CCc1ccc(NC(C)=O)s1:

CCc1ccc(NC(C)=[OH+])s1: O; 890.2

CCc1ccc(O)s1:

CCc1ccc([OH2+])s1: O; 734.8

CN(C)c1ccc(Br)s1:

C[NH+](C)c1ccc(Br)s1: N; 906.0

CN(C)c1ccc(C#N)s1:

CN(C)c1ccc(C#[NH+])s1: N; 884.9
C[NH+](C)c1ccc(C#N)s1: N; 869.8